Reaction enthalpies from bond strengths (computed, gas phase, 298.15 K, bond dissociation enthalpies in kcal/mol, from a machine-learned potential, ±0.6 kcal/mol):

CC(=O)Nc1ccc(CO)nn1 + C → Cc1ccc(CO)nn1 + CC(N)=O: ΔH 3.1 kcal/mol
  broken: C-N in CC(=O)Nc1ccc(CO)nn1 112.4, C-H in C 104.7
  formed: C-C in Cc1ccc(CO)nn1 102.4, N-H in CC(N)=O 111.6

OC(COC(F)(F)F)C(O)c1ccco1 + O → OC(O)COC(F)(F)F + OCc1ccco1: ΔH 10.2 kcal/mol
  broken: C-C in OC(COC(F)(F)F)C(O)c1ccco1 71.5, O-H in O 118.6
  formed: C-O in OC(O)COC(F)(F)F 98.8, C-H in OCc1ccco1 81.1